Electron affinities of radicals, computed (isolated molecules, 298.15 K, from a machine-learned potential, ±2 kJ/mol)

radical,anion,electron affinity (kJ/mol)
CC(C)N1CCN(C[NH])CC1,CC(C)N1CCN(C[NH-])CC1,104
CC(C)N1CCN([NH])CC1,CC(C)N1CCN([NH-])CC1,18
CC(C)N1CCN([O])CC1,CC(C)N1CCN([O-])CC1,60